Conformers (calculated, gas phase, atoms numbered as in the SMILES, hydrogens last, ±0.4 kJ/mol):

COc1cc(/C=N/O)nnc1S(N)(=O)=O:

conformer: shape | ΔE (kJ/mol)
1: C1-O2-C3-C4 0°; C4-C5-C6-N7 0°; C6-N7-O8-H21 -180°; N10-C11-S12-N13 0°; C11-S12-N13-H22 63° | 0.00
2: C1-O2-C3-C4 2°; C4-C5-C6-N7 0°; C6-N7-O8-H21 180°; N10-C11-S12-N13 123°; C11-S12-N13-H22 -124° | 14.95

COc1cc(/C=N\O)nnc1S(N)(=O)=O:

1: C1-O2-C3-C4 -1°; C4-C5-C6-N7 1°; C6-N7-O8-H21 180°; N10-C11-S12-N13 0°; C11-S12-N13-H22 64° | 0.00
2: C1-O2-C3-C4 2°; C4-C5-C6-N7 180°; C6-N7-O8-H21 0°; N10-C11-S12-N13 122°; C11-S12-N13-H22 109°; hydrogen bond O8-H···N9 1.74 Å | 14.51
3: C1-O2-C3-C4 2°; C4-C5-C6-N7 0°; C6-N7-O8-H21 -179°; N10-C11-S12-N13 124°; C11-S12-N13-H22 -125° | 14.60